## Calculated heats of reaction (gas phase, 298.15 K, ±0.02 eV)

| reaction | type | ΔH (eV) | ΔG (eV) | log10 K |
| --- | --- | --- | --- | --- |
| O=C(NCF)OCCl + water, O ⇌ O=C(O)NCF + OCCl | hydrolysis of the C(=O)-O bond | -0.106 | -0.153 | 2.6 |
| O=C(NCF)OCCl + water, O ⇌ O=C(NCF)OCO + hydrogen chloride, Cl | exchange of chlorine for hydroxyl | -0.259 | -0.205 | 3.5 |
| O=C(NCF)OCCl + water, O ⇌ NCF + O=C(O)OCCl | hydrolysis of the C(=O)-N bond | 0.085 | 0.053 | -0.9 |
| O=C(NCF)OCCl + chlorine, ClCl ⇌ O=C(NC(F)Cl)OCCl + hydrogen chloride, Cl | chlorination of a saturated carbon | -1.289 | -1.248 | 21.1 |
| O=C(NCF)OCCl + chlorine, ClCl ⇌ O=C(NCF)OC(Cl)Cl + hydrogen chloride, Cl | chlorination of a saturated carbon | -1.212 | -1.174 | 19.8 |